Geometry and vibrations, computed (gas phase, Å, at the energy minimum):

**CO[C@H]1[C@@H](NC(C)=O)C[C@]1(C)F, C8H14FNO2**

26
CO[C@H]1[C@@H](NC(C)=O)C[C@]1(C)F C8H14FNO2
H 1.010 0.399 1.098
H 0.007 -2.068 -1.166
H -2.718 -0.148 0.676
N 1.258 -0.241 0.363
F -2.414 -0.146 -1.919
O -0.558 1.752 0.265
C 2.287 -1.111 0.532
C 0.755 0.042 -0.959
C -0.487 0.950 -0.876
O 2.733 -1.766 -0.395
H 2.908 -2.270 2.198
C -1.383 -0.301 -0.998
H 3.836 -0.797 1.950
C -1.968 -0.832 0.282
H -1.505 3.357 -0.636
H -1.629 3.232 1.135
H -2.436 -1.796 0.086
H -2.590 2.157 0.095
H -0.584 1.544 -1.790
H -0.149 -1.056 -2.626
C -1.634 2.672 0.205
C -0.161 -1.063 -1.539
H -1.188 -0.966 1.027
H 2.218 -0.701 2.668
H 1.559 0.376 -1.610
C 2.832 -1.218 1.934

Harmonic vibrations (cm^-1): 41, 56, 82, 99, 115, 128, 159, 200, 225, 233, 270, 295, 342, 389, 418, 466, 489, 515, 568, 625, 643, 703, 822, 861, 907, 943, 960, 969, 1000, 1020, 1056, 1060, 1076, 1148, 1167, 1185, 1196, 1206, 1231, 1250, 1266, 1294, 1310, 1315, 1383, 1396, 1407, 1422, 1474, 1480, 1486, 1493, 1494, 1498, 1503, 1518, 1539, 1744, 3017, 3031, 3053, 3057, 3082, 3090, 3098, 3134, 3138, 3149, 3150, 3152, 3162, 3628
Zero-point energy: 137.4 kcal/mol
Entropy at 298.15 K (vibrations below 60 cm^-1 counted as 60): 480.5 J/(mol K)
Rotational constants (GHz): 1.478, 0.599, 0.508

**CC(C)(C)COC(=N)CCF, C8H16FNO**

27
CC(C)(C)COC(=N)CCF C8H16FNO
H -0.587 -0.568 -1.861
H 2.185 1.715 -0.764
H 0.544 1.673 -1.417
H 0.760 -1.007 -2.915
C -3.250 0.349 0.753
H -2.729 1.049 2.708
H -4.196 0.885 0.711
H -0.958 -0.056 3.602
H 0.782 -1.370 0.813
H -2.820 0.276 -0.244
H 3.451 -0.448 -0.366
H 0.299 -2.069 -1.581
C 0.885 -0.340 0.467
H 3.132 -0.962 -2.023
C -2.293 1.020 1.712
O -0.393 0.304 0.549
C 1.509 1.168 -1.423
C -0.956 0.332 1.769
H 1.579 0.170 1.138
H -2.141 2.047 1.373
N -0.374 -0.164 2.780
C 1.371 -0.284 -0.972
C 0.400 -1.027 -1.886
C 2.736 -0.965 -1.008
F -3.517 -0.939 1.193
H 1.914 1.213 -2.435
H 2.667 -2.002 -0.675

Harmonic vibrations (cm^-1): 22, 41, 64, 101, 117, 173, 213, 230, 260, 264, 267, 319, 336, 383, 413, 434, 466, 521, 583, 676, 770, 854, 885, 894, 941, 952, 958, 958, 964, 993, 1042, 1063, 1083, 1091, 1118, 1128, 1237, 1242, 1261, 1282, 1310, 1324, 1366, 1382, 1402, 1402, 1416, 1430, 1452, 1466, 1486, 1492, 1494, 1502, 1512, 1517, 1521, 1529, 1713, 3026, 3029, 3032, 3045, 3054, 3072, 3094, 3100, 3103, 3105, 3109, 3116, 3118, 3121, 3134, 3530
Zero-point energy: 148.8 kcal/mol
Entropy at 298.15 K (vibrations below 60 cm^-1 counted as 60): 471.4 J/(mol K)
Rotational constants (GHz): 1.838, 0.556, 0.510

**CC(=O)O[C@H]1N[C@H]1CO, C5H9NO3**

18
CC(=O)O[C@H]1N[C@H]1CO C5H9NO3
O -0.338 0.839 0.831
C 0.591 -1.778 -0.331
C -0.968 1.101 -0.329
H 0.972 -2.770 -0.096
O 0.508 -1.699 -1.738
H -2.877 1.701 -1.030
N 1.448 -0.472 1.664
H -0.387 -1.678 0.150
O -0.428 1.058 -1.407
H 0.227 -0.802 -1.954
H 1.638 1.442 0.614
H -2.906 0.558 0.334
H 2.354 -0.264 2.062
C 1.041 0.550 0.740
C 1.527 -0.737 0.214
H -2.492 2.239 0.628
C -2.409 1.428 -0.092
H 2.501 -0.716 -0.259

Harmonic vibrations (cm^-1): 40, 78, 95, 156, 169, 231, 288, 367, 450, 480, 536, 570, 608, 692, 808, 865, 922, 952, 996, 1003, 1055, 1074, 1075, 1098, 1152, 1178, 1233, 1261, 1273, 1288, 1358, 1403, 1420, 1445, 1479, 1487, 1489, 1522, 1790, 3029, 3068, 3104, 3144, 3153, 3178, 3185, 3549, 3772
Zero-point energy: 92.3 kcal/mol
Entropy at 298.15 K (vibrations below 60 cm^-1 counted as 60): 400.5 J/(mol K)
Rotational constants (GHz): 2.308, 1.395, 1.020